## Calculated proton affinities (isolated molecules, 298.15 K, machine-learned potential, ±2 kJ/mol)

### C#CC1CCCC(C#N)C1

ion formed	atom	proton affinity (kJ/mol)
C#CC1CCCC(C#[NH+])C1	N	815.6

### COC(CSC)(OC)c1ccc(C#N)cc1

ion formed	atom	proton affinity (kJ/mol)
COC(C[SH+]C)(OC)c1ccc(C#N)cc1	S	843.4
COC(CSC)([OH+]C)c1ccc(C#N)cc1	O	830.4
COC(CSC)(OC)c1ccc(C#[NH+])cc1	N	828.2

### O=C(CCc1ccccc1)Nc1cccc(Br)c1

ion formed	atom	proton affinity (kJ/mol)
[OH+]=C(CCc1ccccc1)Nc1cccc(Br)c1	O	899.7

### COC(=O)C1CC(=O)N(c2ccccc2)C1

ion formed	atom	proton affinity (kJ/mol)
COC(=O)C1CC(=[OH+])N(c2ccccc2)C1	O	910.4
COC(=[OH+])C1CC(=O)N(c2ccccc2)C1	O	837.9
C[OH+]C(=O)C1CC(=O)N(c2ccccc2)C1	O	725.9

### COC(=O)ONC1CC1C(C)=O

ion formed	atom	proton affinity (kJ/mol)
COC(=O)O[NH2+]C1CC1C(C)=O	N	916.1
COC(=O)ONC1CC1C(C)=[OH+]	O	911.1
COC(=[OH+])ONC1CC1C(C)=O	O	873.1

### CC#CC(C)(O)C#N

ion formed	atom	proton affinity (kJ/mol)
CC#CC(C)(O)C#[NH+]	N	797.1
CC#CC(C)([OH2+])C#N	O	742.8

### NCC(CS)CCO

ion formed	atom	proton affinity (kJ/mol)
[NH3+]CC(CS)CCO	N	977.0

### NCCC(O)CC(N)=O

ion formed	atom	proton affinity (kJ/mol)
NC(=O)CC(O)CC[NH3+]	N	980.3

### CC(=O)NC(C)CCOC(C)=O

ion formed	atom	proton affinity (kJ/mol)
CC(=O)OCCC(C)NC(C)=[OH+]	O	931.0
CC(=O)NC(C)CCOC(C)=[OH+]	O	910.5

### CS(=O)C1CCN1

ion formed	atom	proton affinity (kJ/mol)
CS(=O)C1CC[NH2+]1	N	938.5
CS(=[OH+])C1CCN1	O	929.5

### Cn1cnc2c1CCO2

ion formed	atom	proton affinity (kJ/mol)
Cn1c[nH+]c2c1CCO2	N	969.0
Cn1cnc2c1CC[OH+]2	O	805.3

### CC(=O)c1cnc(NC(=O)C2CCCN2)n1[Si](C)(C)C

ion formed	atom	proton affinity (kJ/mol)
CC(=O)c1c[nH+]c(NC(=O)C2CCCN2)n1[Si](C)(C)C	N	1015.9
CC(=O)c1cnc(NC(=O)C2CCC[NH2+]2)n1[Si](C)(C)C	N	980.1
CC(=O)c1cnc(NC(=[OH+])C2CCCN2)n1[Si](C)(C)C	O	979.1
CC(=[OH+])c1cnc(NC(=O)C2CCCN2)n1[Si](C)(C)C	O	930.7